Computed geometry and vibrations of C[Si](C)(C)c1cc(CO)n[nH]1, C7H14N2OSi (isolated molecules, Å, at the energy minimum)

Frequencies (harmonic, cm-1): 11, 26, 77, 84, 154, 170, 172, 176, 182, 189, 216, 224, 287, 305, 333, 373, 514, 526, 642, 666, 679, 687, 706, 711, 736, 770, 778, 812, 865, 867, 870, 1008, 1020, 1045, 1089, 1143, 1202, 1239, 1267, 1290, 1292, 1299, 1310, 1388, 1433, 1457, 1459, 1462, 1468, 1469, 1473, 1479, 1509, 1527, 1574, 3017, 3026, 3029, 3030, 3050, 3105, 3111, 3113, 3114, 3117, 3120, 3250, 3675, 3780
Zero-point energy: 129.0 kcal/mol
Entropy at 298.15 K (vibrations below 60 cm^-1 counted as 60): 493.1 J/(mol K)
Rotational constants (GHz): 2.185, 0.451, 0.425

25
C[Si](C)(C)c1cc(CO)n[nH]1
C 1.4620 2.4136 -0.6815
Si 1.2990 0.9131 0.4185
C 2.7661 -0.2186 0.2329
C 1.1067 1.4350 2.1972
C -0.2274 -0.0170 -0.1272
C -0.6739 -1.3006 0.1513
C -1.8926 -1.4437 -0.5406
C -2.8295 -2.6097 -0.6077
O -3.8768 -2.3973 -1.5288
N -2.1934 -0.3353 -1.2065
N -1.1817 0.5064 -0.9419
H 1.5219 2.1347 -1.7343
H 0.6237 3.1015 -0.5552
H 2.3697 2.9660 -0.4345
H 2.6220 -1.1361 0.8051
H 3.6771 0.2601 0.5949
H 2.9187 -0.4974 -0.8098
H 0.9816 0.5675 2.8461
H 1.9854 1.9851 2.5378
H 0.2345 2.0764 2.3274
H -0.1805 -2.0334 0.7665
H -2.2761 -3.5050 -0.9002
H -3.2485 -2.7950 0.3855
H -3.7987 -1.4870 -1.8321
H -1.1893 1.4169 -1.3631